Distorted molecules: calculated positions (Å), displacements from the relaxed shape (Å), forces (eV/Å, ±0.009) and work on the way back, half of force times distance (eV); atoms in the order of the SMILES, hydrogens last

OCC[C@H]1CCC=C1Br

{"atoms": ["O", "C", "C", "C", "C", "C", "C", "C", "Br", "H", "H", "H", "H", "H", "H", "H", "H", "H", "H", "H"],
 "positions": [[2.61, -0.66, 1.2], [1.31, -0.86, 1.76], [0.35, 0.23, 1.39], [0.17, 0.37, -0.12], [-0.36, -0.85, -0.79], [-1.3, -0.33, -1.94], [-1.63, 1.01, -1.56], [-0.84, 1.46, -0.58], [-0.8, 3.15, 0.2], [2.98, 0.13, 1.58], [1.36, -0.93, 2.84], [0.95, -1.8, 1.36], [-0.65, 0.04, 1.8], [0.69, 1.2, 1.78], [1.12, 0.63, -0.6], [0.35, -1.56, -1.17], [-1.03, -1.36, -0.08], [-0.79, -0.38, -2.92], [-2.15, -1.0, -2.07], [-2.39, 1.6, -2.0]],
 "displacements": [[0.0, 0.01, 0.01], [0.0, -0.01, 0.01], [0.0, -0.02, 0.02], [-0.01, -0.01, 0.02], [0.05, 0.03, 0.02], [0.0, 0.05, 0.02], [0.0, -0.02, -0.01], [-0.02, 0.04, -0.01], [0.01, 0.0, 0.03], [0.0, 0.0, 0.03], [-0.01, 0.0, 0.0], [-0.02, 0.02, -0.02], [-0.02, 0.0, -0.02], [0.0, 0.0, 0.0], [-0.03, 0.0, -0.03], [-0.02, 0.01, -0.02], [-0.01, 0.04, 0.0], [-0.02, 0.0, -0.01], [0.04, 0.0, 0.02], [-0.01, -0.04, 0.02]],
 "forces": [[-0.26, -0.33, -0.06], [0.1, 0.33, -0.17], [-0.22, 0.85, -0.65], [0.39, 1.36, -0.15], [-2.13, -0.64, -0.45], [0.83, -2.24, -0.68], [-0.23, 1.68, 0.73], [0.79, -1.29, 0.66], [-0.13, 0.27, -0.02], [0.05, 0.21, 0.12], [0.09, -0.2, 0.3], [0.1, -0.31, 0.01], [0.18, -0.07, 0.19], [-0.09, -0.29, 0.09], [0.25, 0.14, 0.28], [0.47, -0.13, 0.07], [0.38, -0.01, -0.21], [0.05, 0.21, 0.22], [-0.15, 0.09, 0.15], [-0.47, 0.36, -0.42]],
 "work": [[0.0], [0.0], [0.01], [0.01], [0.07], [0.06], [0.02], [0.04], [0.0], [0.0], [0.0], [0.0], [0.0], [0.0], [0.01], [0.01], [0.0], [0.0], [0.0], [0.01]]}

Sum of the work: 0.25 eV. Energy above the relaxed shape: 0.23 eV

C#C/C=C/[C@H](C=O)COC

{"atoms": ["C", "C", "C", "C", "C", "C", "O", "C", "O", "C", "H", "H", "H", "H", "H", "H", "H", "H", "H", "H"],
 "positions": [[-2.83, -2.67, -2.18], [-1.92, -2.32, -1.65], [-0.78, -1.92, -0.8], [-0.77, -0.8, 0.02], [0.46, -0.4, 0.85], [0.05, -0.75, 2.26], [0.09, 0.07, 3.2], [0.75, 1.08, 0.73], [1.15, 1.3, -0.58], [1.45, 2.66, -0.83], [-3.56, -2.98, -2.88], [0.17, -2.57, -0.89], [-1.68, -0.19, 0.06], [1.35, -0.97, 0.59], [-0.06, -1.77, 2.49], [1.51, 1.36, 1.37], [-0.14, 1.7, 0.95], [2.34, 3.0, -0.3], [1.71, 2.68, -1.86], [0.56, 3.26, -0.61]],
 "displacements": [[-0.05, -0.01, 0.07], [-0.08, -0.03, -0.08], [-0.05, -0.04, -0.01], [-0.03, 0.01, 0.01], [0.04, -0.01, -0.01], [-0.05, -0.03, -0.05], [0.06, -0.02, 0.01], [0.0, 0.0, 0.02], [0.0, 0.01, 0.04], [-0.01, 0.01, 0.03], [0.04, -0.01, -0.04], [0.0, -0.09, -0.02], [-0.04, 0.02, -0.02], [0.06, 0.02, 0.01], [0.02, 0.03, -0.01], [-0.03, -0.01, -0.04], [-0.01, 0.01, 0.0], [0.05, 0.02, -0.08], [-0.04, -0.06, 0.04], [-0.03, -0.03, 0.06]],
 "forces": [[-10.62, -4.15, -7.21], [11.96, 4.64, 8.12], [0.59, 0.46, 0.25], [0.53, -1.86, -1.9], [-1.78, 0.03, -0.09], [2.07, 2.95, 2.42], [-0.61, -1.45, -2.01], [-1.69, -0.48, -0.75], [0.43, 0.26, -1.0], [-0.33, -0.63, 0.22], [-0.23, -0.01, 0.3], [-1.57, 1.12, 0.16], [0.48, -0.1, 0.18], [-0.37, -0.06, -0.06], [-0.69, -1.57, 0.07], [1.54, 0.55, 1.67], [0.1, -0.28, 0.13], [-0.11, 0.06, 0.5], [-0.04, 0.33, -0.99], [0.32, 0.21, -0.02]],
 "work": [[-0.03], [0.87], [0.03], [0.03], [0.04], [0.16], [0.01], [0.01], [0.02], [0.0], [0.01], [0.05], [0.01], [0.01], [0.03], [0.06], [0.0], [0.02], [0.03], [0.01]]}

Sum of the work: 1.36 eV. Energy above the relaxed shape: 1.25 eV

O=C(C[C@H]1CO1)/N=C\B(O)O

{"atoms": ["O", "C", "C", "C", "C", "O", "N", "C", "B", "O", "O", "H", "H", "H", "H", "H", "H", "H", "H"],
 "positions": [[1.32, -1.27, -1.6], [1.3, -0.87, -0.45], [1.9, 0.45, -0.02], [0.94, 1.46, 0.1], [-0.08, 1.85, 0.88], [1.03, 2.7, 0.56], [0.74, -1.61, 0.6], [-0.53, -1.78, 0.7], [-1.66, -1.2, -0.25], [-1.49, -1.0, -1.58], [-2.84, -0.91, 0.35], [2.2, 0.41, 1.02], [2.76, 0.66, -0.65], [0.53, 1.69, -1.23], [0.0, 1.33, 1.82], [-1.05, 2.26, 0.64], [-0.84, -2.39, 1.56], [-0.62, -1.26, -1.89], [-3.49, -0.58, -0.27]],
 "displacements": [[0.0, 0.0, 0.0], [0.0, 0.0, 0.0], [0.0, 0.0, 0.0], [0.09, -0.05, 0.3], [0.0, 0.0, 0.0], [0.0, 0.0, 0.0], [0.0, 0.0, 0.0], [0.0, 0.0, 0.0], [0.0, 0.0, 0.0], [0.0, 0.0, 0.0], [0.0, 0.0, 0.0], [0.0, 0.0, 0.0], [0.0, 0.0, 0.0], [0.0, 0.0, 0.0], [0.0, 0.0, 0.0], [0.0, 0.0, 0.0], [0.0, 0.0, 0.0], [0.0, 0.0, 0.0], [0.0, 0.0, 0.0]],
 "forces": [[0.19, 0.12, 0.28], [-0.44, 0.02, -0.18], [2.45, -2.07, 2.0], [-1.77, 0.74, -12.8], [-3.14, 0.41, 4.3], [1.38, 2.21, 2.76], [0.03, 0.0, 0.04], [-0.01, 0.02, 0.0], [0.0, 0.03, -0.16], [-0.03, -0.07, 0.11], [-0.01, 0.0, 0.04], [1.04, -1.02, 0.34], [-0.28, 0.36, -0.01], [0.9, -1.01, 2.96], [-0.41, 0.72, 0.86], [0.1, -0.5, -0.51], [0.01, -0.01, 0.0], [-0.02, 0.05, -0.02], [0.01, 0.0, -0.01]],
 "work": [[0.0], [0.0], [0.0], [2.02], [0.0], [0.0], [0.0], [0.0], [0.0], [0.0], [0.0], [0.0], [0.0], [0.0], [0.0], [0.0], [0.0], [0.0], [0.0]]}

Sum of the work: 2.02 eV. Energy above the relaxed shape: 2.46 eV

CC(C)C[C@H](C=O)P(C)C

{"atoms": ["C", "C", "C", "C", "C", "C", "O", "P", "C", "C", "H", "H", "H", "H", "H", "H", "H", "H", "H", "H", "H", "H", "H", "H", "H", "H", "H"],
 "positions": [[1.06, -1.55, 1.62], [0.9, -0.08, 1.64], [0.64, 0.33, 3.07], [-0.12, 0.47, 0.9], [0.25, 0.31, -0.75], [1.47, 0.78, -0.99], [2.23, 0.3, -1.81], [-1.09, 0.96, -1.87], [-2.61, 0.12, -1.34], [-0.52, 0.15, -3.32], [-0.09, -1.9, 2.01], [1.21, -2.0, 0.77], [1.69, -2.03, 2.42], [1.97, 0.13, 1.43], [-0.28, 0.08, 3.49], [0.66, 1.43, 3.17], [1.36, 0.01, 3.84], [-1.09, 0.17, 1.1], [-0.12, 1.61, 0.95], [0.05, -0.75, -0.96], [1.81, 1.83, -0.8], [-2.9, 0.32, -0.35], [-3.21, 0.14, -2.04], [-2.28, -1.16, -1.35], [0.42, 0.65, -3.69], [-0.54, -0.74, -3.18], [-1.45, 0.48, -4.12]],
 "displacements": [[0.08, 0.05, -0.06], [-0.07, 0.0, -0.11], [-0.05, -0.07, -0.09], [-0.07, -0.06, 0.12], [0.02, 0.08, -0.06], [-0.09, -0.01, 0.1], [-0.14, 0.08, -0.02], [-0.04, -0.08, -0.08], [-0.1, 0.08, -0.03], [0.12, -0.05, 0.05], [-0.08, 0.09, 0.09], [-0.05, -0.03, 0.07], [0.0, -0.02, 0.01], [0.0, -0.15, -0.03], [0.02, 0.02, 0.01], [-0.05, -0.05, -0.06], [-0.06, 0.02, -0.03], [-0.05, 0.02, 0.05], [-0.04, 0.0, 0.03], [-0.18, 0.09, -0.06], [0.05, 0.02, -0.08], [0.0, -0.04, -0.01], [0.09, -0.07, 0.01], [0.0, -0.14, -0.08], [0.07, 0.13, 0.02], [0.09, 0.15, 0.08], [-0.08, 0.0, 0.0]],
 "forces": [[-5.01, -1.5, 6.42], [4.83, -2.1, 4.63], [2.4, 2.23, 1.45], [-0.64, 5.17, -7.15], [-7.75, -3.61, 4.27], [5.38, 3.96, -3.02], [1.0, -1.56, -0.55], [0.44, 3.33, 1.41], [8.27, -5.51, 4.78], [-2.28, 11.92, -4.69], [2.69, 0.23, -1.13], [0.91, -2.09, -4.67], [-0.28, 1.07, -0.86], [-0.54, 1.61, -0.51], [-2.11, -0.97, 0.15], [0.04, -0.42, -0.33], [0.14, -0.3, -0.66], [-1.62, -1.04, 0.44], [-0.05, -1.31, 0.48], [1.04, 0.07, 0.08], [-0.92, -0.39, 1.3], [-0.65, 0.53, 0.89], [-6.3, 0.71, -6.2], [-0.99, 3.23, 0.34], [-1.07, -0.94, 0.39], [0.37, -11.21, 1.02], [2.67, -1.09, 1.73]],
 "work": [[0.43], [0.42], [0.2], [0.56], [0.35], [0.41], [0.13], [0.2], [0.71], [0.55], [0.15], [0.15], [0.01], [0.11], [0.03], [-0.02], [0.0], [-0.04], [-0.01], [0.09], [0.08], [0.02], [0.34], [0.24], [0.09], [0.78], [0.11]]}

Sum of the work: 6.11 eV. Energy above the relaxed shape: 5.95 eV

Nc1ccc(-c2cc(OC(F)(F)F)[nH]n2)cc1

{"atoms": ["N", "C", "C", "C", "C", "C", "C", "C", "O", "C", "F", "F", "F", "N", "N", "C", "C", "H", "H", "H", "H", "H", "H", "H", "H"],
 "positions": [[-4.17, 2.35, 0.88], [-3.13, 1.5, 0.5], [-3.22, 0.17, 0.08], [-2.08, -0.77, -0.16], [-0.95, -0.04, -0.09], [0.35, -0.75, -0.47], [1.68, -0.44, -0.16], [2.5, -1.51, -0.56], [3.78, -1.83, -0.6], [4.52, -1.06, 0.12], [4.7, 0.32, -0.35], [4.33, -1.01, 1.39], [5.81, -1.52, 0.01], [1.63, -2.39, -1.2], [0.27, -1.91, -1.1], [-0.61, 1.36, 0.24], [-1.87, 2.18, 0.59], [-4.23, 3.18, 0.75], [-5.09, 1.93, 0.43], [-4.17, -0.36, 0.06], [-2.16, -1.49, -0.49], [1.99, 0.36, 0.53], [1.81, -3.22, -1.56], [0.26, 1.85, 0.44], [-1.78, 3.13, 0.72]],
 "displacements": [[0.1, 0.1, 0.06], [0.0, -0.02, 0.03], [0.01, -0.01, -0.03], [0.01, -0.21, 0.02], [-0.13, -0.07, 0.03], [-0.03, 0.01, -0.05], [-0.04, 0.0, -0.09], [0.07, -0.02, 0.01], [0.02, 0.01, 0.0], [-0.09, 0.03, -0.03], [0.07, 0.14, -0.09], [0.04, 0.08, -0.04], [0.0, 0.08, 0.01], [0.05, -0.04, -0.05], [-0.03, 0.0, -0.02], [0.12, -0.01, 0.0], [0.0, 0.07, 0.06], [-0.05, -0.06, 0.04], [0.04, 0.02, 0.01], [0.03, -0.07, 0.0], [0.02, 0.11, -0.03], [-0.1, -0.05, 0.05], [0.01, -0.02, 0.06], [0.03, 0.0, 0.16], [0.0, -0.02, -0.09]],
 "forces": [[-4.31, -15.82, 0.39], [2.39, 1.79, -0.12], [0.49, -2.31, 0.45], [-0.92, 26.62, 10.19], [7.11, 1.35, -0.22], [-0.87, -0.83, 0.07], [2.53, 0.34, 1.57], [-6.47, -0.05, -1.64], [0.52, -0.22, -0.32], [6.57, 3.07, -0.32], [-1.53, -2.92, 0.8], [-1.49, 0.24, 0.8], [-1.23, -0.05, -0.37], [-2.07, 6.54, 3.13], [2.22, -1.75, -0.71], [-9.43, -0.66, 0.97], [3.0, -9.25, -2.67], [0.46, 13.05, -2.21], [2.18, 1.16, 1.61], [-0.48, 0.54, -0.04], [-2.46, -22.17, -9.7], [-0.08, -0.4, -0.77], [0.83, -4.29, -1.97], [2.75, 0.52, -0.11], [0.29, 5.51, 1.17]],
 "work": [[0.99], [0.02], [-0.01], [2.7], [0.51], [-0.01], [0.12], [0.23], [0.0], [0.24], [0.29], [0.04], [0.0], [0.26], [0.03], [0.56], [0.4], [0.45], [-0.06], [0.03], [1.1], [0.01], [0.01], [-0.03], [0.11]]}

Sum of the work: 8.00 eV. Energy above the relaxed shape: 7.39 eV